**Tautomeric equilibria (calculated, gas phase, 298.15 K, machine-learned potential, ±2 kJ/mol)**

tautomer A: tautomer B | ΔH (A to B) (kJ/mol) | ΔG (A to B) (kJ/mol)
N#CCCC(O)=CC(O)C1CC1: N#CCCC(=O)CC(O)C1CC1 | -36.5 | -38.6
N#CCC=C(O)CC(O)C1CC1: N#CCCC(=O)CC(O)C1CC1 | -33.5 | -36.8
N#CCC=C(O)CC(O)[SiH3]: N#CCCC(=O)CC(O)[SiH3] | -43.0 | -46.5
N#CCCC(O)=CC(O)[SiH3]: N#CCCC(=O)CC(O)[SiH3] | -37.1 | -40.7